Bonds broken and formed (calculated, isolated molecules, 298.15 K, bond dissociation enthalpies in kcal/mol, ±0.6 kcal/mol)

CC(C)(C)CNC(=O)C(N)C=O + chloromethane (CCl) → CC(N)C(=O)NCC(C)(C)C + O=CCl; broken C-C in CC(C)(C)CNC(=O)C(N)C=O 72.4, C-Cl in chloromethane (CCl) 83.6; formed C-C in CC(N)C(=O)NCC(C)(C)C 77.6, C-Cl in O=CCl 82.9; ΔH 156.0 - 160.5 = -4.5 kcal/mol

CC(C)(C)CNC(=O)C(N)S(C)(=O)=O + hydrogen ([H][H]) → CC(C)(C)CN + CS(=O)(=O)C(N)C=O; broken N-C in CC(C)(C)CNC(=O)C(N)S(C)(=O)=O 103.8, H-H in hydrogen ([H][H]) 104.1; formed N-H in CC(C)(C)CN 98.8, C-H in CS(=O)(=O)C(N)C=O 92.3; ΔH 207.9 - 191.1 = 16.8 kcal/mol